**Effects of one substituent, calculated (isolated molecules, 298.15 K, machine-learned potential, ±2 kJ/mol)**

Bond dissociation enthalpy:

| substituent | molecule | product | bond dissociation enthalpy (kJ/mol) |
| --- | --- | --- | --- |
| tert-butyl | CC(C)(C)CCCCCCO | [CH2]CCCC(C)(C)C + [CH2]CO | 373 |
| ethyl | CCCCCCCCO | [CH2]CCCCC + [CH2]CO | 370 |
| ethynyl | C#CCCCCCCO | C#CCCC[CH2] + [CH2]CO | 372 |
| acetoxy | CC(=O)OCCCCCCO | [CH2]CCCOC(C)=O + [CH2]CO | 372 |
| chloro | OCCCCCCCl | [CH2]CO + [CH2]CCCCl | 372 |

Deprotonation enthalpy:

| substituent | molecule | product | deprotonation enthalpy (kJ/mol) |
| --- | --- | --- | --- |
| 4-pyridyl | CC(=O)CC(N)c1ccncc1 | CC(=O)CC([NH-])c1ccncc1 | 1575 |
| ethynyl | C#CC(N)CC(C)=O | C#CC([NH-])CC(C)=O | 1594 |
| tert-butyl | CC(=O)CC(N)C(C)(C)C | CC(=O)CC([NH-])C(C)(C)C | 1605 |
| H | CC(=O)CCN | CC(=O)CC[NH-] | 1621 |
| 4-methylphenyl | CC(=O)CC(N)c1ccc(C)cc1 | CC(=O)CC([NH-])c1ccc(C)cc1 | 1593 |

Proton affinity:

| substituent | molecule | product | proton affinity (kJ/mol) |
| --- | --- | --- | --- |
| nitro | C=Cc1ccc([N+](=O)[O-])nn1 | C=Cc1ccc([N+](=O)[O-])n[nH+]1 | 879 |
| aminomethyl | C=Cc1ccc(CN)nn1 | C=Cc1ccc(CN)n[nH+]1 | 957 |
| phenyl | C=Cc1ccc(-c2ccccc2)nn1 | C=Cc1ccc(-c2ccccc2)n[nH+]1 | 956 |
| isopropyl | C=Cc1ccc(C(C)C)nn1 | C=Cc1ccc(C(C)C)n[nH+]1 | 957 |
| dimethylamino | C=Cc1ccc(N(C)C)nn1 | C=Cc1ccc(N(C)C)n[nH+]1 | 984 |